**Bonds broken and formed (calculated, isolated molecules, 298.15 K, bond dissociation enthalpies in kcal/mol, ±0.5 kcal/mol)**

CC(=O)c1ccc(C)s1 + OO → CC(=O)c1ccc(CO)s1 + O: ΔH -59.5 kcal/mol
  broken: C-H in CC(=O)c1ccc(C)s1 86.2, O-O in OO 50.1
  formed: C-O in CC(=O)c1ccc(CO)s1 77.2, H-O in O 118.6